# Isomers, calculated (isolated molecules, 298.15 K)

## C12H14F3NSi (±0.3 kcal/mol)

{"isomer": "C=C[C@@H]([SiH3])N/C=C/c1ccc(C(F)(F)F)cc1", "enthalpy_above_the_lowest_of_these_kcal_per_mol": 0.0}
{"isomer": "C=C[C@@H]([SiH3])N/C=C\\c1ccc(C(F)(F)F)cc1", "enthalpy_above_the_lowest_of_these_kcal_per_mol": 0.5}

## C11H14N2O2 (±0.7 kcal/mol)

{"isomer": "CO[C@@](O)(CCC#N)c1ccc(N)cc1", "enthalpy_above_the_lowest_of_these_kcal_per_mol": 0.0}
{"isomer": "COc1ccc(C[C@@](N)(O)CC#N)cc1", "enthalpy_above_the_lowest_of_these_kcal_per_mol": 2.5}
{"isomer": "COCC[C@@](N)(O)c1ccc(C#N)cc1", "enthalpy_above_the_lowest_of_these_kcal_per_mol": 4.8}

## C5H13NSi (±0.17 kcal/mol)

{"isomer": "CC(C)[C@@H]1N[C@H]1[SiH3]", "enthalpy_above_the_lowest_of_these_kcal_per_mol": 0.0}
{"isomer": "CC(C)[C@@H]1N[C@@H]1[SiH3]", "enthalpy_above_the_lowest_of_these_kcal_per_mol": 1.1}

## C7H12O4 (±0.5 kcal/mol)

{"isomer": "COC(=O)[C@@H](C)CCC(=O)O", "enthalpy_above_the_lowest_of_these_kcal_per_mol": 0.0}
{"isomer": "CC(=O)CC[C@@H](O)OC(C)=O", "enthalpy_above_the_lowest_of_these_kcal_per_mol": 6.6}
{"isomer": "COC(=O)[C@@H](C)COC(C)=O", "enthalpy_above_the_lowest_of_these_kcal_per_mol": 8.4}
{"isomer": "COC(=O)C[C@@H](C)C(=O)OC", "enthalpy_above_the_lowest_of_these_kcal_per_mol": 10.1}
{"isomer": "CC(=O)CC(O)(O)CC(C)=O", "enthalpy_above_the_lowest_of_these_kcal_per_mol": 11.6}
{"isomer": "C=C(C)C(O)(O)CCC(=O)O", "enthalpy_above_the_lowest_of_these_kcal_per_mol": 12.1}
{"isomer": "CC(=O)CCC(O)(O)C(C)=O", "enthalpy_above_the_lowest_of_these_kcal_per_mol": 14.3}
{"isomer": "O=C(O)CC(O)(O)CC1CC1", "enthalpy_above_the_lowest_of_these_kcal_per_mol": 19.4}
{"isomer": "CC(=O)OC(O)(O)CC1CC1", "enthalpy_above_the_lowest_of_these_kcal_per_mol": 21.4}
{"isomer": "C=C(C)C(O)(O)CC(=O)OC", "enthalpy_above_the_lowest_of_these_kcal_per_mol": 22.3}
{"isomer": "COC(=O)C(O)(O)CC1CC1", "enthalpy_above_the_lowest_of_these_kcal_per_mol": 35.4}
{"isomer": "CC(=O)CC(O)(O)C[C@@H]1CO1", "enthalpy_above_the_lowest_of_these_kcal_per_mol": 41.1}

## C8H14O (±0.4 kcal/mol)

{"isomer": "CC(=O)/C=C/C(C)(C)C", "enthalpy_above_the_lowest_of_these_kcal_per_mol": 0.0}
{"isomer": "CC(=O)C/C=C/C(C)C", "enthalpy_above_the_lowest_of_these_kcal_per_mol": 4.2}
{"isomer": "C=C/C=C/OCC(C)C", "enthalpy_above_the_lowest_of_these_kcal_per_mol": 23.4}
{"isomer": "C=CO[C@@H](C=C)C(C)C", "enthalpy_above_the_lowest_of_these_kcal_per_mol": 27.5}
{"isomer": "C=CCO/C=C/C(C)C", "enthalpy_above_the_lowest_of_these_kcal_per_mol": 29.7}
{"isomer": "CC(C)(C)/C=C/[C@@H]1CO1", "enthalpy_above_the_lowest_of_these_kcal_per_mol": 31.3}

## C12H21N5O3 (±0.9 kcal/mol)

{"isomer": "CC[C@@]1(C(N)=O)[C@H](Nc2cnno2)C[C@@H](CN)[C@@H]1CO", "enthalpy_above_the_lowest_of_these_kcal_per_mol": 0.0}
{"isomer": "O[C@@H]([C@H]1CC[C@H](COc2nn[nH]n2)C1)[C@@H]1NCCCO1", "enthalpy_above_the_lowest_of_these_kcal_per_mol": 21.1}
{"isomer": "CC[C@@](C)(C[N+](=O)[O-])[C@]1(N)C[C@@](C)(N)Cc2nonc21", "enthalpy_above_the_lowest_of_these_kcal_per_mol": 74.0}

## C11H17FN2O3 (±0.3 kcal/mol)

{"isomer": "O/N=C/[C@@H]1CC[C@@]2(F)COCN[C@@]23OCC[C@@H]13", "enthalpy_above_the_lowest_of_these_kcal_per_mol": 0.0}
{"isomer": "O/N=C/[C@@H]1CC[C@]2(F)COCN[C@@]23OCC[C@@H]13", "enthalpy_above_the_lowest_of_these_kcal_per_mol": 3.9}
{"isomer": "O/N=C/[C@@H]1CC[C@]2(F)COCN[C@@]23OCC[C@H]13", "enthalpy_above_the_lowest_of_these_kcal_per_mol": 5.8}
{"isomer": "O/N=C/[C@@H]1CC[C@]2(F)COCN[C@]23OCC[C@@H]13", "enthalpy_above_the_lowest_of_these_kcal_per_mol": 25.0}

## C11H22N4O4S (±0.9 kcal/mol)

{"isomer": "O=S(=O)(N[C@@H]1CCOCN1)[C@@H]1C[C@@H]2CNCN[C@H]2CO1", "enthalpy_above_the_lowest_of_these_kcal_per_mol": 0.0}
{"isomer": "CC(=O)[C@@H]1CN[C@@H](CN)CCC[C@H]1S(=O)(=O)N/C=N\\O", "enthalpy_above_the_lowest_of_these_kcal_per_mol": 14.9}